Geometry (computed, gas phase, Å, at the energy minimum)

**F[C@@H]1CC[C@@H](c2ccc(Cl)cc2)CC1, C12H14ClF**

Rotational constants (GHz): 2.418, 0.212, 0.212

28
F[C@@H]1CC[C@@H](c2ccc(Cl)cc2)CC1 C12H14ClF
F 1.98 -1.75 3.57
C 1.68 -1.13 2.37
C 0.81 0.08 2.64
C 0.42 0.76 1.33
C -0.29 -0.23 0.39
C -0.72 0.43 -0.90
C -2.07 0.50 -1.25
C -2.48 1.09 -2.44
C -1.52 1.62 -3.29
Cl -2.02 2.37 -4.77
C -0.17 1.57 -2.97
C 0.22 0.97 -1.78
C 0.60 -1.45 0.14
C 0.99 -2.12 1.46
H 2.63 -0.82 1.93
H -0.08 -0.25 3.17
H 1.35 0.78 3.29
H 1.31 1.14 0.83
H -0.23 1.61 1.52
H -1.20 -0.57 0.90
H -2.81 0.09 -0.58
H -3.53 1.15 -2.70
H 0.56 1.99 -3.65
H 1.27 0.93 -1.54
H 0.08 -2.16 -0.50
H 1.50 -1.13 -0.39
H 1.65 -2.97 1.28
H 0.10 -2.49 1.97

**F[C@@H]1CC[C@H](c2ccccc2)CC1, C12H15F**

Rotational constants (GHz): 2.065, 0.409, 0.395

28
F[C@@H]1CC[C@H](c2ccccc2)CC1 C12H15F
F -2.44 -1.59 -1.90
C -1.15 -1.56 -2.45
C -0.22 -2.29 -1.50
C -0.07 -1.56 -0.17
C 0.37 -0.11 -0.38
C 0.54 0.62 0.93
C -0.54 0.81 1.80
C -0.37 1.48 3.00
C 0.88 1.97 3.37
C 1.96 1.79 2.52
C 1.79 1.12 1.31
C -0.61 0.62 -1.30
C -0.75 -0.11 -2.64
H -1.21 -2.07 -3.40
H 0.76 -2.37 -1.99
H -0.59 -3.30 -1.35
H 0.65 -2.07 0.46
H -1.03 -1.57 0.35
H 1.35 -0.12 -0.87
H -1.51 0.43 1.53
H -1.22 1.62 3.66
H 1.00 2.49 4.31
H 2.93 2.17 2.79
H 2.64 0.98 0.65
H -1.59 0.67 -0.82
H -0.28 1.64 -1.47
H -1.49 0.38 -3.27
H 0.20 -0.09 -3.17

**F[C@@H]1CC[C@@H](c2ccccc2)CC1, C12H15F**

Rotational constants (GHz): 2.478, 0.357, 0.356

28
F[C@@H]1CC[C@@H](c2ccccc2)CC1 C12H15F
F 2.60 -3.42 -1.06
C 1.98 -2.18 -0.94
C 2.09 -1.70 0.49
C 1.37 -0.36 0.66
C -0.09 -0.46 0.22
C -0.83 0.84 0.42
C -0.44 2.00 -0.27
C -1.13 3.20 -0.09
C -2.21 3.26 0.78
C -2.61 2.12 1.47
C -1.92 0.92 1.28
C -0.17 -0.96 -1.22
C 0.54 -2.29 -1.39
H 2.53 -1.50 -1.60
H 3.14 -1.62 0.78
H 1.63 -2.46 1.14
H 1.87 0.40 0.06
H 1.43 -0.03 1.70
H -0.58 -1.21 0.86
H 0.40 1.97 -0.94
H -0.81 4.08 -0.62
H -2.74 4.19 0.92
H -3.45 2.15 2.14
H -2.23 0.03 1.82
H -1.22 -1.05 -1.52
H 0.28 -0.21 -1.88
H 0.06 -3.06 -0.78
H 0.51 -2.63 -2.43

**F[C@@H]1CC[C@@H](c2ccco2)CC1, C10H13FO**

Rotational constants (GHz): 2.939, 0.443, 0.432

25
F[C@@H]1CC[C@@H](c2ccco2)CC1 C10H13FO
F 3.16 2.48 0.41
C 2.30 1.39 0.33
C 1.71 1.31 -1.06
C 0.73 0.15 -1.16
C -0.38 0.28 -0.10
C -1.35 -0.85 -0.19
C -2.68 -0.93 -0.45
C -3.03 -2.32 -0.39
C -1.88 -2.98 -0.10
O -0.84 -2.10 0.02
C 0.23 0.38 1.30
C 1.22 1.54 1.38
H 2.90 0.50 0.54
H 2.52 1.20 -1.79
H 1.21 2.26 -1.27
H 1.25 -0.79 -1.00
H 0.29 0.12 -2.15
H -0.95 1.19 -0.30
H -3.33 -0.10 -0.66
H -3.99 -2.76 -0.54
H -1.64 -4.01 0.04
H 0.74 -0.56 1.53
H -0.56 0.51 2.04
H 0.71 2.49 1.21
H 1.68 1.59 2.37

**FC[C@@H]1CC[C@H](OC(F)(F)F)CC1, C8H12F4O**

Rotational constants (GHz): 1.729, 0.367, 0.355

25
FC[C@@H]1CC[C@H](OC(F)(F)F)CC1 C8H12F4O
F 3.20 1.42 1.62
C 2.79 0.27 0.97
C 1.58 0.54 0.12
C 0.40 1.01 0.97
C -0.83 1.27 0.11
C -1.20 0.05 -0.71
O -1.58 -1.03 0.19
C -2.88 -1.32 0.23
F -3.08 -2.27 1.13
F -3.64 -0.26 0.57
F -3.35 -1.75 -0.95
C -0.03 -0.46 -1.53
C 1.20 -0.71 -0.67
H 2.57 -0.48 1.74
H 3.63 -0.08 0.37
H 1.84 1.34 -0.58
H 0.67 1.92 1.52
H 0.17 0.24 1.71
H -0.64 2.09 -0.58
H -1.68 1.56 0.73
H -2.05 0.26 -1.36
H -0.33 -1.37 -2.06
H 0.20 0.30 -2.29
H 2.03 -1.03 -1.30
H 0.99 -1.52 0.03

**FC[C@@H]1CC[C@@H](OC(F)(F)F)CC1, C8H12F4O**

Rotational constants (GHz): 2.200, 0.320, 0.301

25
FC[C@@H]1CC[C@@H](OC(F)(F)F)CC1 C8H12F4O
F -1.46 2.21 2.98
C -0.23 2.07 2.34
C -0.40 1.37 1.02
C -0.99 -0.02 1.19
C -1.13 -0.74 -0.15
C 0.21 -0.80 -0.86
O 0.03 -1.38 -2.17
C 0.50 -2.62 -2.32
F 1.83 -2.69 -2.15
F -0.04 -3.49 -1.45
F 0.22 -3.04 -3.54
C 0.81 0.58 -1.05
C 0.94 1.29 0.29
H 0.42 1.50 3.01
H 0.19 3.07 2.21
H -1.08 1.97 0.41
H -0.34 -0.60 1.85
H -1.96 0.04 1.68
H -1.83 -0.20 -0.80
H -1.52 -1.75 -0.02
H 0.90 -1.43 -0.29
H 0.15 1.15 -1.71
H 1.78 0.49 -1.54
H 1.65 0.74 0.93
H 1.36 2.29 0.14